## Computed deprotonation enthalpies (gas phase, 298.15 K, ±2 kJ/mol)

### CSC1C(=O)NC1OC(C)=O

| ion formed | atom | deprotonation enthalpy (kJ/mol) |
| --- | --- | --- |
| CSC1C(=O)[N-]C1OC(C)=O | N | 1436.3 |
| CS[C-]1C(=O)NC1OC(C)=O | C | 1480.6 |
| [CH2-]C(=O)OC1NC(=O)C1SC | C | 1493.8 |

### COC(=O)CNCC(F)(F)F

| ion formed | atom | deprotonation enthalpy (kJ/mol) |
| --- | --- | --- |
| COC(=O)[CH-]NCC(F)(F)F | C | 1514.6 |
| COC(=O)C[N-]CC(F)(F)F | N | 1557.0 |

### Cc1ccc2cccc(S(C)(=O)=O)c2c1

| ion formed | atom | deprotonation enthalpy (kJ/mol) |
| --- | --- | --- |
| [CH2-]S(=O)(=O)c1cccc2ccc(C)cc12 | C | 1514.8 |

### CN(C)C(N)CCl

| ion formed | atom | deprotonation enthalpy (kJ/mol) |
| --- | --- | --- |
| CN(C)C([NH-])CCl | N | 1591.9 |

### OCCn1cccc1

| ion formed | atom | deprotonation enthalpy (kJ/mol) |
| --- | --- | --- |
| [O-]CCn1cccc1 | O | 1537.9 |